Proton affinities (calculated, isolated molecules, 298.15 K, from a machine-learned potential, ±0.6 kcal/mol)

CS(=O)(=O)C1CC(N)CCC1=O

ion formed: atom | proton affinity (kcal/mol)
CS(=O)(=O)C1CC([NH3+])CCC1=O: N | 215.8

CS(=O)(=O)C1CC(S)CCC1=O

CS(=O)(=O)C1CC(S)CCC1=[OH+]: O | 201.5
CS(=O)(=[OH+])C1CC(S)CCC1=O: O | 200.8
CS(=O)(=O)C1CC([SH2+])CCC1=O: S | 185.7

CS(=O)(=O)C1CC(c2ccccc2)CCC1=O

CS(=O)(=O)C1CC(c2ccccc2)CCC1=[OH+]: O | 203.1
CS(=O)(=[OH+])C1CC(c2ccccc2)CCC1=O: O | 201.9

CS(=O)(=O)C1CCC(=O)C(C(=O)O)C1

CS(=O)(=O)C1CCC(=[OH+])C(C(=O)O)C1: O | 208.4
CS(=O)(=[OH+])C1CCC(=O)C(C(=O)O)C1: O | 193.9